**Isomers, calculated (gas phase, 298.15 K)**

C7H10O4 (±0.9 kJ/mol):

isomer: ΔH relative to the lowest isomer listed (kJ/mol)
- C#C[C@@H](O)[C@@H](O)COC(C)=O: 0
- C#C[C@@H](O)[C@H](O)COC(C)=O: 4

C15H26N2O3S3 (±4 kJ/mol):

- NS(=O)(=O)C1(C(=O)NC[C@@]23CCCS[C@H]2CSC3)CCCCC1: 0
- C=CS[C@@]1(CSC)C[C@](C(N)=O)(C(=O)OC)CN1[C@H](C)CSC: 135
- O=S(=O)(N[C@@]12CCCC[C@H]1COCS2)[C@@]12CCCN[C@@H]1CCS2: 154

C10H16 (±0.8 kJ/mol):

- C=C(C)/C=C/CC1CCC1: 0
- C=C(C)/C=C\CC1CCC1: 18